Tautomers (calculated, gas phase, 298.15 K, ±1.5 kJ/mol)

tautomer A: tautomer B; ΔH (A to B) (kJ/mol); ΔG (A to B) (kJ/mol)
Cc1ncc(Br)[nH]1: Cc1nc(Br)c[nH]1; -6; -6
C=C1NC=C(Br)N1: Cc1nc(Br)c[nH]1; -121; -123
Cc1cnc(C#N)[nH]1: Cc1c[nH]c(C#N)n1; -1; -1
C=C(O)CC(F)(F)F: CC(=O)CC(F)(F)F; -44; -46
CC(O)=CC(F)(F)F: CC(=O)CC(F)(F)F; -33; -35
CC(=O)OC=C(O)Br: CC(=O)OCC(=O)Br; -84; -83
C=C(O)OC=C(O)Br: CC(=O)OCC(=O)Br; -191; -192
C=C(O)OCC(=O)Br: CC(=O)OCC(=O)Br; -115; -117
CSCC=CN=C(C)O: CSCC=CNC(C)=O; -52; -52
C=C(O)NC=CCSC: CSCC=CNC(C)=O; -104; -105
CSCCC=NC(C)=O: CSCC=CNC(C)=O; -38; -41
C=C(O)N=CCCSC: CSCC=CNC(C)=O; -98; -99
O=c1nnc(Cl)c[nH]1: Oc1ncc(Cl)nn1; -39; -37
O=c1ncc(Cl)n[nH]1: Oc1ncc(Cl)nn1; 13; 14
N=CC=CC=C(N)O: NC=CC=CC(N)=O; -81; -82
N=CC=CCC(N)=O: NC=CC=CC(N)=O; -14; -13
N=CCC=CC(N)=O: NC=CC=CC(N)=O; -25; -28
N=CC=CCC(=N)O: NC=CC=CC(N)=O; -60; -61
CC=C1NC(C)=CO1: CCc1nc(C)co1; -105; -104
COC(O)=C1CC1: COC(=O)C1CC1; -165; -162
C=C(O)CC(O)=CC: CCC(=O)CC(C)=O; -89; -92
C=C(O)CC(=O)CC: CCC(=O)CC(C)=O; -43; -47
CCC(O)=CC(C)=O: CCC(=O)CC(C)=O; 12; 9
CNN=c1cccc[nH]1: CNNc1ccccn1; -38; -37